**Conformers, calculated (gas phase, atoms numbered as in the SMILES, hydrogens last, ±0.1 kcal/mol)**

O[C@H](c1ccc2[nH]nnc2c1)[C@H]1CCc2[nH]nnc2C1:

{"conformer": "1", "shape": "H21-O1-C2-C3 -55°; O1-C2-C3-C4 -51°; O1-C2-C12-C13 -178°", "delta_e_kcal_per_mol": 0.00}
{"conformer": "2", "shape": "H21-O1-C2-C3 -60°; O1-C2-C3-C4 -52°; O1-C2-C12-C13 173°", "delta_e_kcal_per_mol": 0.28}
{"conformer": "3", "shape": "H21-O1-C2-C3 -58°; O1-C2-C3-C4 -34°; O1-C2-C12-C13 -62°", "delta_e_kcal_per_mol": 0.50}
{"conformer": "4", "shape": "H21-O1-C2-C3 -57°; O1-C2-C3-C4 -38°; O1-C2-C12-C13 64°", "delta_e_kcal_per_mol": 0.65}
{"conformer": "5", "shape": "H21-O1-C2-C3 -53°; O1-C2-C3-C4 133°; O1-C2-C12-C13 -179°", "delta_e_kcal_per_mol": 0.71}

O[C@H](c1ccc2[nH]nnc2c1)[C@@H]1CCc2[nH]nnc2C1:

{"conformer": "1", "shape": "H21-O1-C2-C3 -53°; O1-C2-C3-C4 -53°; O1-C2-C12-C13 -60°", "delta_e_kcal_per_mol": 0.00}
{"conformer": "2", "shape": "H21-O1-C2-C3 -49°; O1-C2-C3-C4 142°; O1-C2-C12-C13 -53°", "delta_e_kcal_per_mol": 0.16}
{"conformer": "3", "shape": "H21-O1-C2-C3 -51°; O1-C2-C3-C4 -51°; O1-C2-C12-C13 -50°", "delta_e_kcal_per_mol": 0.41}
{"conformer": "4", "shape": "H21-O1-C2-C3 -62°; O1-C2-C3-C4 161°; O1-C2-C12-C13 56°", "delta_e_kcal_per_mol": 0.70}
{"conformer": "5", "shape": "H21-O1-C2-C3 -58°; O1-C2-C3-C4 -36°; O1-C2-C12-C13 -175°", "delta_e_kcal_per_mol": 1.13}

NC[C@H]1CCN(/C=N\O)C1:

{"conformer": "1", "shape": "H11-N1-C2-C3 -71°; N1-C2-C3-C4 -179°; C5-N6-C7-N8 -32°; C7-N8-O9-H21 -178°", "delta_e_kcal_per_mol": 0.00}
{"conformer": "2", "shape": "H11-N1-C2-C3 -66°; N1-C2-C3-C4 -176°; C5-N6-C7-N8 -28°; C7-N8-O9-H21 -177°", "delta_e_kcal_per_mol": 0.41}
{"conformer": "3", "shape": "H11-N1-C2-C3 -68°; N1-C2-C3-C4 65°; C5-N6-C7-N8 -180°; C7-N8-O9-H21 -178°", "delta_e_kcal_per_mol": 0.49}
{"conformer": "4", "shape": "H11-N1-C2-C3 -175°; N1-C2-C3-C4 179°; C5-N6-C7-N8 178°; C7-N8-O9-H21 -178°", "delta_e_kcal_per_mol": 0.51}
{"conformer": "5", "shape": "H11-N1-C2-C3 -173°; N1-C2-C3-C4 65°; C5-N6-C7-N8 32°; C7-N8-O9-H21 179°", "delta_e_kcal_per_mol": 0.63}

CN(C)CC(=O)COC(F)(F)F:

{"conformer": "1", "shape": "C1-N2-C4-C5 161°; N2-C4-C5-O6 121°; C4-C5-C7-O8 -38°; C5-C7-O8-C9 163°; C7-O8-C9-F10 178°", "delta_e_kcal_per_mol": 0.00}
{"conformer": "2", "shape": "C1-N2-C4-C5 77°; N2-C4-C5-O6 -119°; C4-C5-C7-O8 36°; C5-C7-O8-C9 -167°; C7-O8-C9-F10 -180°", "delta_e_kcal_per_mol": 0.02}
{"conformer": "3", "shape": "C1-N2-C4-C5 70°; N2-C4-C5-O6 -140°; C4-C5-C7-O8 179°; C5-C7-O8-C9 97°; C7-O8-C9-F10 -173°", "delta_e_kcal_per_mol": 0.13}
{"conformer": "4", "shape": "C1-N2-C4-C5 165°; N2-C4-C5-O6 142°; C4-C5-C7-O8 -175°; C5-C7-O8-C9 179°; C7-O8-C9-F10 -62°", "delta_e_kcal_per_mol": 0.33}
{"conformer": "5", "shape": "C1-N2-C4-C5 167°; N2-C4-C5-O6 1°; C4-C5-C7-O8 18°; C5-C7-O8-C9 -169°; C7-O8-C9-F10 63°", "delta_e_kcal_per_mol": 0.98}

C=C(C)NC(=S)NCC#N:

{"conformer": "1", "shape": "C1-C2-N4-C5 -33°; C2-N4-C5-S6 177°; N4-C5-N7-C8 -173°; C5-N7-C8-C9 -174°", "delta_e_kcal_per_mol": 0.00}
{"conformer": "2", "shape": "C1-C2-N4-C5 3°; C2-N4-C5-S6 6°; N4-C5-N7-C8 176°; C5-N7-C8-C9 -178°", "delta_e_kcal_per_mol": 3.99}

c1cnc2ccc3c(c2c1)CC[C@H](Cc1nnsn1)CC3:

{"conformer": "1", "shape": "C12-C13-C14-C15 61°; C13-C14-C15-N16 65°", "delta_e_kcal_per_mol": 0.00}
{"conformer": "2", "shape": "C12-C13-C14-C15 168°; C13-C14-C15-N16 -66°", "delta_e_kcal_per_mol": 0.07}
{"conformer": "3", "shape": "C12-C13-C14-C15 61°; C13-C14-C15-N16 -107°", "delta_e_kcal_per_mol": 0.15}
{"conformer": "4", "shape": "C12-C13-C14-C15 172°; C13-C14-C15-N16 113°", "delta_e_kcal_per_mol": 0.21}
{"conformer": "5", "shape": "C12-C13-C14-C15 -64°; C13-C14-C15-N16 -88°", "delta_e_kcal_per_mol": 0.62}